Computed bond lengths and angles (gas phase, atoms numbered as in the SMILES, hydrogens last)

**CC(C)NN/C(=N/O)OC(=O)c1nsnc1N**

bond	length (Å)
C1-C2	1.516
C2-C3	1.517
C2-N4	1.472
N4-N5	1.410
N5-C6	1.373
C6=N7	1.273
N7-O8	1.407
C6-O9	1.374
O9-C10	1.357
C10=O11	1.203
C10-C12	1.467
C12:N13	1.324
N13:S14	1.613
S14:N15	1.629
N15:C16	1.325
C16-N17	1.355
C16:C12	1.437

angle	value (degrees)
C1-C2-C3	111.8
C1-C2-N4	109.5
C3-C2-N4	107.2
C2-N4-N5	110.8
N4-N5-C6	117.4
N5-C6-N7	122.7
N5-C6-O9	112.8
N7-C6-O9	124.5
C6-N7-O8	110.5
C6-O9-C10	115.6
O9-C10-O11	123.9
O9-C10-C12	112.3
O11-C10-C12	123.7
C10-C12-N13	123.1

**CC(C)NN/C(=N\O)OC(=O)c1nsnc1N**

bond	length (Å)
C1-C2	1.516
C2-C3	1.517
C2-N4	1.469
N4-N5	1.412
N5-C6	1.366
C6=N7	1.275
N7-O8	1.418
C6-O9	1.375
O9-C10	1.357
C10=O11	1.203
C10-C12	1.468
C12:N13	1.325
N13:S14	1.612
S14:N15	1.628
N15:C16	1.325
C16-N17	1.355
C16:C12	1.438

angle	value (degrees)
C1-C2-C3	112.1
C1-C2-N4	109.5
C3-C2-N4	107.1
C2-N4-N5	112.4
N4-N5-C6	120.7
N5-C6-N7	127.7
N5-C6-O9	115.2
N7-C6-O9	117.0
C6-N7-O8	108.0
C6-O9-C10	116.3
O9-C10-O11	124.3
O9-C10-C12	112.0
O11-C10-C12	123.6
C10-C12-N13	123.0

**C=CC[C@H]1C(=O)N[C@H]1NC(C)=O**

bond	length (Å)
C1=C2	1.333
C2-C3	1.500
C3-C4	1.514
C4-C5	1.541
C5=O6	1.202
C5-N7	1.366
N7-C8	1.451
C8-N9	1.440
N9-C10	1.360
C10-C11	1.506
C10=O12	1.220
C8-C4	1.557

angle	value (degrees)
C1-C2-C3	125.9
C2-C3-C4	115.4
C3-C4-C5	113.9
C3-C4-C8	119.1
C5-C4-C8	85.0
C4-C5-O6	134.9
C4-C5-N7	91.5
O6-C5-N7	133.6
C5-N7-C8	95.9
N7-C8-N9	114.4
N7-C8-C4	87.7
N9-C8-C4	115.6
C8-N9-C10	119.0
N9-C10-C11	116.3

**C=CC[C@H]1C(=O)N[C@@H]1NC(C)=O**

bond	length (Å)
C1=C2	1.332
C2-C3	1.498
C3-C4	1.513
C4-C5	1.539
C5=O6	1.201
C5-N7	1.371
N7-C8	1.466
C8-N9	1.432
N9-C10	1.371
C10-C11	1.507
C10=O12	1.216
C8-C4	1.549

angle	value (degrees)
C1-C2-C3	126.0
C2-C3-C4	115.5
C3-C4-C5	113.7
C3-C4-C8	118.2
C5-C4-C8	85.3
C4-C5-O6	135.0
C4-C5-N7	91.6
O6-C5-N7	133.3
C5-N7-C8	95.0
N7-C8-N9	115.8
N7-C8-C4	87.7
N9-C8-C4	116.2
C8-N9-C10	120.0
N9-C10-C11	115.3

**COC[C@H](O)[C@@H](O)Oc1ccccc1**

bond	length (Å)
C1-O2	1.417
O2-C3	1.421
C3-C4	1.528
C4-O5	1.412
C4-C6	1.524
C6-O7	1.387
C6-O8	1.420
O8-C9	1.372
C9:C10	1.393
C10:C11	1.386
C11:C12	1.392
C12:C13	1.388
C13:C14	1.393
C14:C9	1.391

angle	value (degrees)
C1-O2-C3	112.9
O2-C3-C4	113.2
C3-C4-O5	109.2
C3-C4-C6	112.5
O5-C4-C6	110.4
C4-C6-O7	112.9
C4-C6-O8	104.8
O7-C6-O8	112.9
C6-O8-C9	117.9
O8-C9-C10	115.6
O8-C9-C14	123.9
C10-C9-C14	120.5
C9-C10-C11	119.8
C10-C11-C12	120.3

**C=C[C@]12CCSC[C@H]1SCC[C@H]2Cc1cccs1**

bond	length (Å)
C1=C2	1.334
C2-C3	1.523
C3-C4	1.537
C4-C5	1.525
C5-S6	1.806
S6-C7	1.805
C7-C8	1.526
C8-S9	1.815
S9-C10	1.801
C10-C11	1.517
C11-C12	1.527
C12-C13	1.538
C13-C14	1.499
C14:C15	1.369
C15:C16	1.422
C16:C17	1.366
C17:S18	1.712
C8-C3	1.552
S18:C14	1.718
C12-C3	1.558

angle	value (degrees)
C1-C2-C3	125.7
C2-C3-C4	109.2
C2-C3-C8	108.7
C2-C3-C12	107.1
C4-C3-C8	110.5
C4-C3-C12	111.7
C8-C3-C12	109.5
C3-C4-C5	113.9
C4-C5-S6	113.1
C5-S6-C7	97.1
S6-C7-C8	113.4
C7-C8-S9	107.9
C7-C8-C3	112.9
S9-C8-C3	114.0